## Bond lengths and angles, computed (isolated molecules, atoms numbered as in the SMILES, hydrogens last)

### C[S@@](=O)[P@@H]CBr

bond    length (Å)
C1-S2   1.804
S2=O3   1.486
S2-P4   2.188
P4-C5   1.840
C5-Br6  1.940

angle      value (degrees)
C1-S2-O3   107.2
C1-S2-P4   93.8
O3-S2-P4   108.4
S2-P4-C5   93.7
P4-C5-Br6  109.3

### C[S@@](=O)[P@H]CBr

bond    length (Å)
C1-S2   1.802
S2=O3   1.488
S2-P4   2.201
P4-C5   1.838
C5-Br6  1.944

angle      value (degrees)
C1-S2-O3   106.5
C1-S2-P4   96.6
O3-S2-P4   108.7
S2-P4-C5   96.2
P4-C5-Br6  110.6